Isomers (calculated, gas phase, 298.15 K):

**C9H14N4O2Si (±1.1 kJ/mol)**

| isomer | ΔH relative to the lowest isomer listed (kJ/mol) |
| --- | --- |
| C[Si](C)(C)NC(=O)c1cc(/C=N/O)ncn1 | 0 |
| C[Si](C)(C)NC(=O)c1cc(/C=N\O)ncn1 | 8 |

**C8H3N5O3S (±3 kJ/mol)**

| isomer | ΔH relative to the lowest isomer listed (kJ/mol) |
| --- | --- |
| N#Cc1c(C(=O)Oc2cnsn2)ncn1C=O | 0 |
| O=C(Oc1ncns1)c1nncc2nocc12 | 214 |

**C4H8FNO2 (±1.5 kJ/mol)**

| isomer | ΔH relative to the lowest isomer listed (kJ/mol) |
| --- | --- |
| NC(=O)C[C@@H](O)CF | 0 |
| N[C@@H](CCF)C(=O)O | 7 |
| NC[C@@H](CF)C(=O)O | 8 |
| COC[C@@H](F)C(N)=O | 58 |
| O=[N+]([O-])CCCCF | 306 |

**C8H11ClO2 (±2 kJ/mol)**

| isomer | ΔH relative to the lowest isomer listed (kJ/mol) |
| --- | --- |
| O=C(O)C[C@@H]1CCC=C[C@@H]1Cl | 0 |
| O=C(O)[C@@H]1C=CCC[C@H]1CCl | 8 |
| COC(=O)[C@@H]1C=CCC[C@H]1Cl | 50 |

**C13H26N4O3S2 (±1.3 kJ/mol)**

| isomer | ΔH relative to the lowest isomer listed (kJ/mol) |
| --- | --- |
| CC(=O)NC1(S[C@@H]2CN[C@H](S(C)(=O)=O)[C@H]2NN)CCCCC1 | 0 |
| CC(=O)NC1(S[C@@H]2CN[C@@H](S(C)(=O)=O)[C@@H]2NN)CCCCC1 | 0 |
| CC(=O)NC1(S[C@@H]2CN[C@@H](S(C)(=O)=O)[C@H]2NN)CCCCC1 | 4 |
| CC(=O)NC1(S[C@@H]2CN[C@H](S(C)(=O)=O)[C@@H]2NN)CCCCC1 | 27 |

**C5H9ClN2O2 (±0.8 kJ/mol)**

| isomer | ΔH relative to the lowest isomer listed (kJ/mol) |
| --- | --- |
| N[C@@H](C(=O)NCCl)[C@H]1CO1 | 0 |
| N[C@@H](C(=O)NCCl)[C@@H]1CO1 | 3 |

**C8H10FO5P (±3 kJ/mol)**

| isomer | ΔH relative to the lowest isomer listed (kJ/mol) |
| --- | --- |
| O=P(O)(O)O[C@@H](CO)c1ccc(F)cc1 | 0 |
| O=P(O)(O)OC[C@@H](O)c1ccc(F)cc1 | 3 |

**C7H13B2ClF2O4S (±1.1 kJ/mol)**

| isomer | ΔH relative to the lowest isomer listed (kJ/mol) |
| --- | --- |
| OB(O)OB(O)C[C@@H]1C[C@@H](Cl)[C@@H](F)CS[C@H]1F | 0 |
| OB(O)OB(O)C[C@@H]1C[C@@H](Cl)[C@H](F)CS[C@@H]1F | 2 |
| OB(O)OB(O)C[C@@H]1C[C@@H](Cl)[C@@H](F)CS[C@@H]1F | 3 |
| OB(O)OB(O)C[C@@H]1C[C@H](Cl)[C@@H](F)CS[C@@H]1F | 31 |